Relaxed molecules: computed positions (Å); atoms in the order of the SMILES, hydrogens last

**C/C(Cc1ccc(C(F)(F)F)cc1)=N\O**

25
C/C(Cc1ccc(C(F)(F)F)cc1)=N\O
C -1.09 -1.29 -2.32
C 0.39 -1.17 -2.17
C 1.00 0.14 -1.74
C 0.56 0.51 -0.35
C 0.84 -0.34 0.72
C 0.44 -0.02 2.01
C -0.24 1.18 2.24
C -0.70 1.50 3.63
F -0.97 2.79 3.79
F 0.22 1.17 4.55
F -1.82 0.82 3.95
C -0.52 2.04 1.19
C -0.13 1.70 -0.10
N 1.21 -2.13 -2.36
O 0.53 -3.30 -2.73
H -1.58 -0.34 -2.13
H -1.48 -2.03 -1.62
H -1.34 -1.64 -3.32
H 0.70 0.92 -2.44
H 2.08 0.04 -1.78
H 1.37 -1.27 0.54
H 0.67 -0.68 2.83
H -1.05 2.96 1.38
H -0.34 2.37 -0.92
H 1.25 -3.93 -2.85

Bonds of each atom but hydrogen, with their lengths:
C1: C2 1.49, H16 1.09, H17 1.09, H18 1.09
C2: C1 1.49, C3 1.51, N14 1.28
C3: C2 1.51, C4 1.50, H19 1.09, H20 1.09
C4: C3 1.50, C5 1.39, C13 1.40
C5: C4 1.39, C6 1.39, H21 1.09
C6: C5 1.39, C7 1.40, H22 1.08
C7: C6 1.40, C8 1.50, C12 1.39
C8: C7 1.50, F9 1.33, F10 1.34, F11 1.35
F9: C8 1.33
F10: C8 1.34
F11: C8 1.35
C12: C7 1.39, C13 1.39, H23 1.08
C13: C4 1.40, C12 1.39, H24 1.08
N14: C2 1.28, O15 1.40
O15: N14 1.40, H25 0.96

C2=N14 E: C3 and O15 on opposite sides

**CC(C)/C=C/C=C/c1cccs1**

26
CC(C)/C=C/C=C/c1cccs1
C -2.13 2.39 2.57
C -2.40 1.63 1.27
C -3.77 0.95 1.34
C -1.33 0.62 1.03
C -0.51 0.60 -0.04
C 0.52 -0.39 -0.25
C 1.34 -0.39 -1.32
C 2.39 -1.35 -1.59
C 3.23 -1.35 -2.68
C 4.16 -2.42 -2.66
C 4.02 -3.21 -1.56
S 2.75 -2.67 -0.55
H -2.11 1.71 3.42
H -1.16 2.90 2.53
H -2.90 3.14 2.75
H -2.40 2.34 0.44
H -3.79 0.23 2.15
H -4.55 1.69 1.52
H -4.00 0.43 0.41
H -1.22 -0.16 1.78
H -0.62 1.37 -0.80
H 0.63 -1.16 0.51
H 1.22 0.39 -2.07
H 3.17 -0.61 -3.46
H 4.90 -2.59 -3.43
H 4.58 -4.09 -1.29

Bonds of each atom but hydrogen, with their lengths:
C1: C2 1.53, H13 1.09, H14 1.10, H15 1.09
C2: C1 1.53, C3 1.53, C4 1.49, H16 1.09
C3: C2 1.53, H17 1.08, H18 1.09, H19 1.09
C4: C2 1.49, C5 1.35, H20 1.09
C5: C4 1.35, C6 1.44, H21 1.09
C6: C5 1.44, C7 1.35, H22 1.09
C7: C6 1.35, C8 1.45, H23 1.09
C8: C7 1.45, C9 1.38, S12 1.72
C9: C8 1.38, C10 1.42, H24 1.08
C10: C9 1.42, C11 1.36, H25 1.08
C11: C10 1.36, S12 1.71, H26 1.08
S12: C8 1.72, C11 1.71

C4=C5 E: C2 and C6 on opposite sides
C6=C7 E: C5 and C8 on opposite sides

**C#CC/C(O)=C/c1ccc(C(F)(F)F)cc1**

25
C#CC/C(O)=C/c1ccc(C(F)(F)F)cc1
C 0.44 -1.84 -5.09
C 0.75 -2.11 -3.96
C 1.02 -2.41 -2.55
C 0.31 -1.44 -1.64
O -0.98 -1.16 -1.98
C 0.89 -0.94 -0.54
C 0.33 -0.04 0.47
C 1.18 0.41 1.48
C 0.74 1.27 2.48
C -0.58 1.70 2.47
C -1.09 2.65 3.51
F -1.40 3.84 2.99
F -2.21 2.18 4.09
F -0.20 2.87 4.48
C -1.44 1.27 1.47
C -1.00 0.41 0.48
H 0.20 -1.61 -6.10
H 2.09 -2.37 -2.36
H 0.68 -3.42 -2.34
H -1.11 -1.39 -2.90
H 1.91 -1.25 -0.37
H 2.21 0.07 1.49
H 1.42 1.60 3.25
H -2.47 1.61 1.47
H -1.68 0.09 -0.29

Bonds of each atom but hydrogen, with their lengths:
C1: C2 1.20, H17 1.06
C2: C1 1.20, C3 1.47
C3: C2 1.47, C4 1.51, H18 1.09, H19 1.09
C4: C3 1.51, O5 1.36, C6 1.34
O5: C4 1.36, H20 0.96
C6: C4 1.34, C7 1.46, H21 1.08
C7: C6 1.46, C8 1.39, C16 1.40
C8: C7 1.39, C9 1.39, H22 1.08
C9: C8 1.39, C10 1.39, H23 1.08
C10: C9 1.39, C11 1.50, C15 1.39
C11: C10 1.50, F12 1.34, F13 1.35, F14 1.33
F12: C11 1.34
F13: C11 1.35
F14: C11 1.33
C15: C10 1.39, C16 1.38, H24 1.08
C16: C7 1.40, C15 1.38, H25 1.08

C4=C6 Z: O5 and C7 on the same side

**C=CO[C@@H](C=O)/C=C/c1ccc(C#N)cc1**

27
C=CO[C@@H](C=O)/C=C/c1ccc(C#N)cc1
C -2.19 0.59 -4.44
C -1.81 1.39 -3.44
O -1.16 1.03 -2.30
C -0.84 -0.33 -2.17
C 0.25 -0.71 -3.17
O 0.44 -1.84 -3.54
C -0.30 -0.60 -0.80
C -0.08 0.34 0.12
C 0.45 0.11 1.46
C 0.35 1.13 2.41
C 0.82 0.95 3.70
C 1.41 -0.25 4.06
C 1.91 -0.44 5.40
N 2.30 -0.60 6.47
C 1.54 -1.28 3.12
C 1.06 -1.10 1.84
H -2.01 -0.47 -4.48
H -2.70 1.04 -5.28
H -2.00 2.45 -3.44
H -1.72 -0.96 -2.37
H 0.88 0.13 -3.49
H -0.08 -1.65 -0.62
H -0.35 1.36 -0.12
H -0.12 2.06 2.13
H 0.72 1.74 4.43
H 2.02 -2.21 3.40
H 1.19 -1.89 1.11

Bonds of each atom but hydrogen, with their lengths:
C1: C2 1.34, H17 1.08, H18 1.08
C2: C1 1.34, O3 1.36, H19 1.08
O3: C2 1.36, C4 1.40
C4: O3 1.40, C5 1.53, C7 1.50, H20 1.10
C5: C4 1.53, O6 1.20, H21 1.10
O6: C5 1.20
C7: C4 1.50, C8 1.33, H22 1.09
C8: C7 1.33, C9 1.46, H23 1.08
C9: C8 1.46, C10 1.40, C16 1.41
C10: C9 1.40, C11 1.38, H24 1.08
C11: C10 1.38, C12 1.38, H25 1.08
C12: C11 1.38, C13 1.44, C15 1.40
C13: C12 1.44, N14 1.15
N14: C13 1.15
C15: C12 1.40, C16 1.38, H26 1.08
C16: C9 1.41, C15 1.38, H27 1.08

C4 [C@@H]: H20, C5, C7 clockwise seen from O3
C7=C8 E: C4 and C9 on opposite sides

**Nc1ccc([C@@H]2C[C@@H]2/C=C\C(F)F)cc1**

28
Nc1ccc([C@@H]2C[C@@H]2/C=C\C(F)F)cc1
N -3.21 -1.21 -3.02
C -2.08 -1.18 -2.20
C -1.14 -0.15 -2.32
C -0.05 -0.09 -1.46
C 0.14 -1.05 -0.46
C 1.33 -0.98 0.42
C 1.23 -1.25 1.89
C 1.50 0.16 1.42
C 0.43 1.16 1.54
C 0.56 2.48 1.69
C 1.86 3.20 1.75
F 1.85 4.09 2.78
F 2.05 3.93 0.61
C -0.80 -2.07 -0.35
C -1.90 -2.14 -1.20
H -3.62 -2.13 -3.13
H -3.09 -0.76 -3.91
H -1.28 0.61 -3.08
H 0.66 0.72 -1.57
H 2.26 -1.28 -0.04
H 0.24 -1.44 2.29
H 2.03 -1.79 2.38
H 2.51 0.51 1.54
H -0.58 0.76 1.49
H -0.31 3.11 1.75
H 2.73 2.56 1.87
H -0.68 -2.82 0.41
H -2.62 -2.94 -1.09

Bonds of each atom but hydrogen, with their lengths:
N1: C2 1.40, H16 1.01, H17 1.00
C2: N1 1.40, C3 1.40, C15 1.40
C3: C2 1.40, C4 1.39, H18 1.08
C4: C3 1.39, C5 1.40, H19 1.08
C5: C4 1.40, C6 1.48, C14 1.39
C6: C5 1.48, C7 1.50, C8 1.53, H20 1.08
C7: C6 1.50, C8 1.51, H21 1.08, H22 1.08
C8: C6 1.53, C7 1.51, C9 1.47, H23 1.08
C9: C8 1.47, C10 1.33, H24 1.09
C10: C9 1.33, C11 1.49, H25 1.08
C11: C10 1.49, F12 1.36, F13 1.37, H26 1.09
F12: C11 1.36
F13: C11 1.37
C14: C5 1.39, C15 1.39, H27 1.07
C15: C2 1.40, C14 1.39, H28 1.08

C9=C10 Z: C8 and C11 on the same side

**NC/C=C(/O)CCCO**

22
NC/C=C(/O)CCCO
N -0.14 -1.48 1.75
C 1.22 -1.16 1.28
C 1.28 -1.11 -0.21
C 1.00 -0.03 -0.95
O 1.05 -0.04 -2.32
C 0.57 1.31 -0.46
C -0.85 1.68 -0.90
C -1.90 0.71 -0.38
O -1.93 0.66 1.03
H -0.14 -1.64 2.75
H -0.45 -2.34 1.31
H 1.96 -1.88 1.64
H 1.50 -0.19 1.71
H 1.56 -2.02 -0.73
H 1.31 -0.92 -2.61
H 0.62 1.34 0.63
H 1.27 2.06 -0.85
H -0.90 1.71 -1.99
H -1.08 2.67 -0.53
H -1.71 -0.29 -0.79
H -2.88 1.02 -0.72
H -1.35 -0.06 1.32

Bonds of each atom but hydrogen, with their lengths:
N1: C2 1.47, H10 1.01, H11 1.01
C2: N1 1.47, C3 1.49, H12 1.09, H13 1.10
C3: C2 1.49, C4 1.34, H14 1.08
C4: C3 1.34, O5 1.37, C6 1.49
O5: C4 1.37, H15 0.96
C6: C4 1.49, C7 1.53, H16 1.09, H17 1.10
C7: C6 1.53, C8 1.52, H18 1.09, H19 1.08
C8: C7 1.52, O9 1.41, H20 1.10, H21 1.08
O9: C8 1.41, H22 0.97

C3=C4 E: C2 and O5 on opposite sides